## Calculated tautomeric equilibria (gas phase, 298.15 K, ±1.5 kJ/mol)

tautomer A: tautomer B | ΔH (A to B) (kJ/mol) | ΔG (A to B) (kJ/mol) | B at equilibrium (%)
- Nc1nnc(NO)s1: N=c1[nH][nH]c(=NO)s1 | 43.4 | 45.2 | <1
- Nc1nnc(NO)s1: Nc1n[nH]c(=NO)s1 | -2.8 | -2.4 | 73
- Nc1nnc(NO)s1: N=c1[nH]nc(NO)s1 | 22.7 | 22.3 | <1
- Nc1nnc(O)[nH]1: N=c1[nH][nH]c(=O)[nH]1 | -16.2 | -14.5 | >99
- Nc1nnc(O)[nH]1: Nc1n[nH]c(O)n1 | -36.2 | -35.6 | >99
- Nc1nnc(O)[nH]1: Nc1nc(O)n[nH]1 | -29.5 | -29.2 | >99
- Nc1nnc(O)[nH]1: N=c1[nH]nc(O)[nH]1 | 22.5 | 22.9 | <1
- Nc1nncc(F)n1: N=c1nncc(F)[nH]1 | 109.3 | 108.0 | <1
- Nc1nncc(F)n1: N=c1nc(F)cn[nH]1 | 40.7 | 40.2 | <1
- Nc1nnccc1S: Nc1n[nH]ccc1=S | -17.5 | -16.6 | >99
- Nc1nnccc1S: N=c1[nH][nH]ccc1=S | 90.4 | 91.0 | <1
- Nc1nnccc1S: N=c1[nH]nccc1S | 20.8 | 21.8 | <1
- Nc1nncnc1NO: NC1=NNC=NC1N=O | 90.9 | 88.4 | <1
- Nc1nncnc1NO: N=C1NNC=NC1N=O | 152.0 | 149.5 | <1
- Nc1nncnc1NO: N=c1[nH][nH]cnc1=NO | 55.1 | 54.8 | <1
- Nc1nncnc1NO: Nc1nnc[nH]c1=NO | -15.1 | -16.5 | >99
- Nc1nncnc1O: N=c1[nH][nH]cnc1=O | 78.2 | 76.5 | <1
- Nc1nncnc1O: N=c1[nH]ncnc1O | 22.6 | 23.8 | <1
- Nc1nncnc1O: Nc1nnc[nH]c1=O | -19.9 | -20.8 | >99
- Nc1nncnc1O: N=c1[nH]nc[nH]c1=O | -4.6 | -6.5 | 93
- Nc1nnn(B(O)O)n1: N=c1nnn(B(O)O)[nH]1 | 114.9 | 114.1 | <1
- Nc1nsnc1O: N=c1[nH]s[nH]c1=O | 106.2 | 102.0 | <1
- Nc1nsnc1O: N=c1[nH]snc1O | 81.9 | 80.0 | <1
- Nc1nsnc1O: Nc1ns[nH]c1=O | 14.3 | 12.9 | <1
- Nc1snnc1[N+](=O)[O-]: N=c1s[nH]nc1[N+](=O)[O-] | 87.1 | 87.3 | <1
- Nc1snnc1[N+](=O)[O-]: N=C1SN=NC1[N+](=O)[O-] | 94.7 | 93.7 | <1
- Nc1snnc1[N+](=O)[O-]: N=C1SN=NC1=[N+]([O-])O | 66.0 | 70.5 | <1
- O=C(CF)n1cnnn1: OC(=CF)n1cnnn1 | 66.3 | 66.7 | <1
- O=C(CO)C1CNCN1: OCC(O)=C1CNCN1 | 40.5 | 39.8 | <1
- O=C(CO)C1CNCN1: O=CC(O)C1CNCN1 | 13.8 | 14.9 | <1
- O=C(CO)C1CNCN1: OC=C(O)C1CNCN1 | 31.6 | 35.0 | <1